Electron affinities of radicals, computed (gas phase, 298.15 K, ±0.02 eV)

| radical | anion | electron affinity (eV) |
| --- | --- | --- |
| [O]CCCc1cccc(C=O)c1 | O=Cc1cccc(CCC[O-])c1 | 2.379 |